**Proton affinities, calculated (gas phase, 298.15 K, ±2 kJ/mol)**

**C=CCCSSC[N+](=O)[O-]**

ion formed: atom | proton affinity (kJ/mol)
C=CCC[SH+]SC[N+](=O)[O-]: S | 801.3
C=CCCS[SH+]C[N+](=O)[O-]: S | 766.5

**CNCO**

C[NH2+]CO: N | 911.7

**CCNC(=O)CN(C)C**

CCNC(=O)C[NH+](C)C: N | 970.0
CCNC(=[OH+])CN(C)C: O | 936.1

**C#CCC(=O)N=Cc1ccc(C(F)(F)F)cc1**

C#CCC(=O)[NH+]=Cc1ccc(C(F)(F)F)cc1: N | 906.7
C#CCC(=[OH+])N=Cc1ccc(C(F)(F)F)cc1: O | 864.5

**C=C(C)[SiH2]OCc1ccc(Cl)cc1**

C=C(C)[SiH2][OH+]Cc1ccc(Cl)cc1: O | 828.7

**CC(C)C(Cc1ccccc1)=NO**

CC(C)C(Cc1ccccc1)=[NH+]O: N | 914.6
CC(C)C(Cc1ccccc1)=N[OH2+]: O | 818.8